## Bond dissociation enthalpies of CC(CCCO)C(=O)OO, computed (isolated molecules, 298.15 K, some bonds left out, from a machine-learned potential, ±2 kJ/mol)

| bond | radicals formed | bond dissociation enthalpy (kJ/mol) |
| --- | --- | --- |
| C-C | [CH3] + O=C([CH]CCCO)OO | 348.4 |
| C-C | C[CH]C(=O)OO + [CH2]CCO | 346.0 |
| C-C | [CH2]C(C)C(=O)OO + [CH2]CO | 379.5 |
| C-C | [CH2]CC(C)C(=O)OO + [CH2]O | 362.6 |
| C-O | [CH2]CCC(C)C(=O)OO + [OH] | 393.6 |
| C-O | CC([C]=O)CCCO + [O]O | 345.9 |
| O-O | CC(CCCO)C([O])=O + [OH] | 191.3 |
| C-H | [CH2]C(CCCO)C(=O)OO + [H] | 429.6 |
| C-H | C[C](CCCO)C(=O)OO + [H] | 378.9 |
| C-H | CC([CH]CCO)C(=O)OO + [H] | 415.9 |
| C-H | CC(C[CH]CO)C(=O)OO + [H] | 409.3 |
| C-H | CC(CC[CH]O)C(=O)OO + [H] | 400.6 |
| O-H | CC(CCC[O])C(=O)OO + [H] | 438.5 |
| O-H | CC(CCCO)C(=O)O[O] + [H] | 402.6 |